Geometry (computed, gas phase, Å, at the energy minimum):

24
C9H9ClN2O3
H 0.03 1.77 -2.79
C -0.78 -2.33 0.38
C 0.73 -0.44 -0.30
H 1.48 0.10 1.63
H 1.55 2.54 1.12
O 0.44 4.06 -2.25
C 1.18 0.46 0.66
H -0.80 -3.41 0.54
H -3.14 -1.39 0.89
C 0.65 -1.90 0.05
C 0.32 0.03 -1.55
Cl 1.26 -2.93 -1.29
H -2.90 -0.86 2.53
C 1.21 1.82 0.39
C -1.24 -1.66 1.66
O 1.22 4.45 -0.27
N -2.54 -1.28 1.69
H -1.44 -2.10 -0.46
C 0.34 1.39 -1.83
O -0.48 -1.50 2.60
H -0.01 -0.67 -2.31
H 1.28 -2.11 0.90
N 0.82 3.70 -1.15
C 0.79 2.26 -0.85

Structure: NC(=O)C[C@@H](Cl)c1ccc([N+](=O)[O-])cc1